# Bond strengths (computed, isolated molecules, 298.15 K, some bonds left out, from a machine-learned potential, ±3 kJ/mol)

## O=C(NC12NCCCC1CN2)c1ccnc(Oc2ccon2)c1

{"bond": "C-H", "radicals_formed": "O=C(NC12NCCCC1CN2)c1ccnc(Oc2[c]con2)c1 + [H] (hydrogen atom)", "bond_dissociation_enthalpy_kj_per_mol": 505}
{"bond": "C-H", "radicals_formed": "O=C(NC12NCCCC1CN2)c1ccnc(Oc2c[c]on2)c1 + [H] (hydrogen atom)", "bond_dissociation_enthalpy_kj_per_mol": 495}
{"bond": "C-H", "radicals_formed": "O=C(NC12NCCCC1CN2)c1[c]cnc(Oc2ccon2)c1 + [H] (hydrogen atom)", "bond_dissociation_enthalpy_kj_per_mol": 475}
{"bond": "C-H", "radicals_formed": "O=C(NC12NCCCC1CN2)c1[c]c(Oc2ccon2)ncc1 + [H] (hydrogen atom)", "bond_dissociation_enthalpy_kj_per_mol": 464}
{"bond": "C-H", "radicals_formed": "O=C(NC12NCCCC1CN2)c1c[c]nc(Oc2ccon2)c1 + [H] (hydrogen atom)", "bond_dissociation_enthalpy_kj_per_mol": 455}
{"bond": "N-H", "radicals_formed": "O=C([N]C12NCCCC1CN2)c1ccnc(Oc2ccon2)c1 + [H] (hydrogen atom)", "bond_dissociation_enthalpy_kj_per_mol": 438}
{"bond": "C-H", "radicals_formed": "O=C(NC12NCCC[C]1CN2)c1ccnc(Oc2ccon2)c1 + [H] (hydrogen atom)", "bond_dissociation_enthalpy_kj_per_mol": 424}
{"bond": "C-H", "radicals_formed": "O=C(NC12NC[CH]CC1CN2)c1ccnc(Oc2ccon2)c1 + [H] (hydrogen atom)", "bond_dissociation_enthalpy_kj_per_mol": 420}
{"bond": "C-C", "radicals_formed": "O=[C]NC12NCCCC1CN2 + [c]1ccnc(Oc2ccon2)c1", "bond_dissociation_enthalpy_kj_per_mol": 419}
{"bond": "C-N", "radicals_formed": "[NH]C(=O)c1ccnc(Oc2ccon2)c1 + C1CN[C]2NCC2C1", "bond_dissociation_enthalpy_kj_per_mol": 417}
{"bond": "C-N", "radicals_formed": "O=[C]c1ccnc(Oc2ccon2)c1 + [NH]C12NCCCC1CN2", "bond_dissociation_enthalpy_kj_per_mol": 411}
{"bond": "N-H", "radicals_formed": "O=C(NC12[N]CC1CCCN2)c1ccnc(Oc2ccon2)c1 + [H] (hydrogen atom)", "bond_dissociation_enthalpy_kj_per_mol": 408}
{"bond": "C-H", "radicals_formed": "O=C(NC12NCC[CH]C1CN2)c1ccnc(Oc2ccon2)c1 + [H] (hydrogen atom)", "bond_dissociation_enthalpy_kj_per_mol": 405}
{"bond": "C-H", "radicals_formed": "O=C(NC12N[CH]C1CCCN2)c1ccnc(Oc2ccon2)c1 + [H] (hydrogen atom)", "bond_dissociation_enthalpy_kj_per_mol": 402}
{"bond": "N-H", "radicals_formed": "O=C(NC12[N]CCCC1CN2)c1ccnc(Oc2ccon2)c1 + [H] (hydrogen atom)", "bond_dissociation_enthalpy_kj_per_mol": 401}
{"bond": "C-H", "radicals_formed": "O=C(NC12N[CH]CCC1CN2)c1ccnc(Oc2ccon2)c1 + [H] (hydrogen atom)", "bond_dissociation_enthalpy_kj_per_mol": 389}
{"bond": "C-O", "radicals_formed": "[O]c1cc(C(=O)NC23NCCCC2CN3)ccn1 + [c]1ccon1", "bond_dissociation_enthalpy_kj_per_mol": 376}
{"bond": "C-O", "radicals_formed": "O=C(NC12NCCCC1CN2)c1c[c]ncc1 + [O]c1ccon1", "bond_dissociation_enthalpy_kj_per_mol": 352}

## O=C(NC1CC1OC1CNCOC1)c1nccc2ccncc12

{"bond": "C-H", "radicals_formed": "O=C(NC1CC1OC1CNCOC1)c1nc[c]c2ccncc12 + [H] (hydrogen atom)", "bond_dissociation_enthalpy_kj_per_mol": 483}
{"bond": "C-H", "radicals_formed": "O=C(NC1CC1OC1CNCOC1)c1nccc2[c]cncc12 + [H] (hydrogen atom)", "bond_dissociation_enthalpy_kj_per_mol": 481}
{"bond": "C-H", "radicals_formed": "O=C(NC1CC1OC1CNCOC1)c1n[c]cc2ccncc12 + [H] (hydrogen atom)", "bond_dissociation_enthalpy_kj_per_mol": 463}
{"bond": "C-N", "radicals_formed": "[NH]C(=O)c1nccc2ccncc12 + [CH]1CC1OC1CNCOC1", "bond_dissociation_enthalpy_kj_per_mol": 461}
{"bond": "C-H", "radicals_formed": "O=C(NC1CC1OC1CNCOC1)c1nccc2c[c]ncc12 + [H] (hydrogen atom)", "bond_dissociation_enthalpy_kj_per_mol": 459}
{"bond": "C-H", "radicals_formed": "O=C(NC1[CH]C1OC1CNCOC1)c1nccc2ccncc12 + [H] (hydrogen atom)", "bond_dissociation_enthalpy_kj_per_mol": 452}
{"bond": "C-H", "radicals_formed": "O=C(NC1CC1OC1CNCOC1)c1nccc2ccn[c]c12 + [H] (hydrogen atom)", "bond_dissociation_enthalpy_kj_per_mol": 448}
{"bond": "N-H", "radicals_formed": "O=C([N]C1CC1OC1CNCOC1)c1nccc2ccncc12 + [H] (hydrogen atom)", "bond_dissociation_enthalpy_kj_per_mol": 446}
{"bond": "C-H", "radicals_formed": "O=C(NC1C[C]1OC1CNCOC1)c1nccc2ccncc12 + [H] (hydrogen atom)", "bond_dissociation_enthalpy_kj_per_mol": 434}
{"bond": "C-H", "radicals_formed": "O=C(N[C]1CC1OC1CNCOC1)c1nccc2ccncc12 + [H] (hydrogen atom)", "bond_dissociation_enthalpy_kj_per_mol": 431}
{"bond": "N-H", "radicals_formed": "O=C(NC1CC1OC1C[N]COC1)c1nccc2ccncc12 + [H] (hydrogen atom)", "bond_dissociation_enthalpy_kj_per_mol": 422}
{"bond": "C-N", "radicals_formed": "O=[C]c1nccc2ccncc12 + [NH]C1CC1OC1CNCOC1", "bond_dissociation_enthalpy_kj_per_mol": 410}
{"bond": "C-H", "radicals_formed": "O=C(NC1CC1O[C]1CNCOC1)c1nccc2ccncc12 + [H] (hydrogen atom)", "bond_dissociation_enthalpy_kj_per_mol": 409}
{"bond": "C-C", "radicals_formed": "O=[C]NC1CC1OC1CNCOC1 + [c]1nccc2ccncc12", "bond_dissociation_enthalpy_kj_per_mol": 409}
{"bond": "C-H", "radicals_formed": "O=C(NC1CC1OC1CN[CH]OC1)c1nccc2ccncc12 + [H] (hydrogen atom)", "bond_dissociation_enthalpy_kj_per_mol": 408}
{"bond": "C-H", "radicals_formed": "O=C(NC1CC1OC1[CH]OCNC1)c1nccc2ccncc12 + [H] (hydrogen atom)", "bond_dissociation_enthalpy_kj_per_mol": 404}
{"bond": "C-O", "radicals_formed": "O=C(NC1[CH]C1)c1nccc2ccncc12 + [O]C1CNCOC1", "bond_dissociation_enthalpy_kj_per_mol": 397}

## O=C(NC1CCC2CCOC2S1)C1CCCCC1

{"bond": "N-H", "radicals_formed": "O=C([N]C1CCC2CCOC2S1)C1CCCCC1 + [H] (hydrogen atom)", "bond_dissociation_enthalpy_kj_per_mol": 436}
{"bond": "C-H", "radicals_formed": "O=C(NC1CCC2CCOC2S1)C1CC[CH]CC1 + [H] (hydrogen atom)", "bond_dissociation_enthalpy_kj_per_mol": 415}
{"bond": "C-H", "radicals_formed": "O=C(NC1[CH]CC2CCOC2S1)C1CCCCC1 + [H] (hydrogen atom)", "bond_dissociation_enthalpy_kj_per_mol": 414}
{"bond": "C-H", "radicals_formed": "O=C(NC1C[CH]C2CCOC2S1)C1CCCCC1 + [H] (hydrogen atom)", "bond_dissociation_enthalpy_kj_per_mol": 410}
{"bond": "C-H", "radicals_formed": "O=C(NC1CCC2CCOC2S1)C1[CH]CCCC1 + [H] (hydrogen atom)", "bond_dissociation_enthalpy_kj_per_mol": 407}
{"bond": "C-H", "radicals_formed": "O=C(NC1CCC2[CH]COC2S1)C1CCCCC1 + [H] (hydrogen atom)", "bond_dissociation_enthalpy_kj_per_mol": 404}
{"bond": "C-H", "radicals_formed": "O=C(NC1CCC2CCOC2S1)C1C[CH]CCC1 + [H] (hydrogen atom)", "bond_dissociation_enthalpy_kj_per_mol": 404}
{"bond": "C-H", "radicals_formed": "O=C(NC1CC[C]2CCOC2S1)C1CCCCC1 + [H] (hydrogen atom)", "bond_dissociation_enthalpy_kj_per_mol": 388}
{"bond": "C-H", "radicals_formed": "O=C(NC1CCC2C[CH]OC2S1)C1CCCCC1 + [H] (hydrogen atom)", "bond_dissociation_enthalpy_kj_per_mol": 386}
{"bond": "C-N", "radicals_formed": "O=[C]C1CCCCC1 + [NH]C1CCC2CCOC2S1", "bond_dissociation_enthalpy_kj_per_mol": 385}
{"bond": "C-H", "radicals_formed": "O=C(N[C]1CCC2CCOC2S1)C1CCCCC1 + [H] (hydrogen atom)", "bond_dissociation_enthalpy_kj_per_mol": 372}
{"bond": "C-N", "radicals_formed": "[NH]C(=O)C1CCCCC1 + [CH]1CCC2CCOC2S1", "bond_dissociation_enthalpy_kj_per_mol": 365}
{"bond": "C-H", "radicals_formed": "O=C(NC1CCC2CCO[C]2S1)C1CCCCC1 + [H] (hydrogen atom)", "bond_dissociation_enthalpy_kj_per_mol": 363}
{"bond": "C-H", "radicals_formed": "O=C(NC1CCC2CCOC2S1)[C]1CCCCC1 + [H] (hydrogen atom)", "bond_dissociation_enthalpy_kj_per_mol": 362}
{"bond": "C-C", "radicals_formed": "O=[C]NC1CCC2CCOC2S1 + [CH]1CCCCC1", "bond_dissociation_enthalpy_kj_per_mol": 344}